**Computed conformers (isolated molecules, atoms numbered as in the SMILES, hydrogens last, ±0.4 kJ/mol)**

**CCC#C[C@H]1CCc2cnn(COc3nnno3)c2[C@@H]1O**

conformer: shape | relative energy (kJ/mol)
- 1: N10-N11-C12-O13 69°; N11-C12-O13-C14 76°; C12-O13-C14-N15 3°; C19-C20-O21-H36 -180° | 0.00
- 2: N10-N11-C12-O13 -58°; N11-C12-O13-C14 -60°; C12-O13-C14-N15 -9°; C19-C20-O21-H36 -44°; hydrogen bond O21-H···N15 1.96 Å | 3.10
- 3: N10-N11-C12-O13 102°; N11-C12-O13-C14 172°; C12-O13-C14-N15 3°; C19-C20-O21-H36 -176° | 4.82
- 4: N10-N11-C12-O13 99°; N11-C12-O13-C14 177°; C12-O13-C14-N15 2°; C19-C20-O21-H36 -177° | 4.87
- 5: N10-N11-C12-O13 101°; N11-C12-O13-C14 173°; C12-O13-C14-N15 3°; C19-C20-O21-H36 -176° | 4.96

**CCC#C[C@H]1CNC[C@H](CO)[C@H]1C#N**

- 1: C8-C9-C10-O11 -60°; C9-C10-O11-H29 38°; C4 on C5 equatorial; C10 on C9 axial; C13 on C12 axial; hydrogen bond O11-H···N7 1.99 Å | 0.00
- 2: C8-C9-C10-O11 -178°; C9-C10-O11-H29 177°; C4 on C5 equatorial; C10 on C9 axial; C13 on C12 axial | 7.69
- 3: C8-C9-C10-O11 -179°; C9-C10-O11-H29 178°; C4 on C5 equatorial; C10 on C9 axial; C13 on C12 axial | 8.79
- 4: C8-C9-C10-O11 -63°; C9-C10-O11-H29 -168°; C4 on C5 axial; C10 on C9 equatorial; C13 on C12 equatorial | 10.35
- 5: C8-C9-C10-O11 60°; C9-C10-O11-H29 -85°; C4 on C5 equatorial; C10 on C9 axial; C13 on C12 axial | 11.38

**CCC#Cc1ccc(C(=O)OC)n1C(C)=O**

- 1: C7-C8-C9-O10 -161°; C8-C9-O11-C12 -178°; C8-N13-C14-C15 45° | 0.00
- 2: C7-C8-C9-O10 161°; C8-C9-O11-C12 177°; C8-N13-C14-C15 -47° | 1.11
- 3: C7-C8-C9-O10 43°; C8-C9-O11-C12 -177°; C8-N13-C14-C15 -163° | 4.85
- 4: C7-C8-C9-O10 43°; C8-C9-O11-C12 -177°; C8-N13-C14-C15 -162° | 5.38
- 5: C7-C8-C9-O10 41°; C8-C9-O11-C12 -177°; C8-N13-C14-C15 -160° | 5.41

**CC/C(=C(/N)Cl)c1cnsn1**

- 1: C1-C2-C3-C4 95°; C3-C4-N5-H17 12°; C2-C3-C7-C8 2°; hydrogen bond N5-H···N11 1.96 Å | 0.00
- 2: C1-C2-C3-C4 -94°; C3-C4-N5-H17 14°; C2-C3-C7-C8 0°; hydrogen bond N5-H···N11 1.96 Å | 0.23
- 3: C1-C2-C3-C4 -101°; C3-C4-N5-H17 34°; C2-C3-C7-C8 -149° | 18.78

**CC/C(=C(\N)Cl)c1cnsn1**

- 1: C1-C2-C3-C4 80°; C3-C4-N5-H17 21°; C2-C3-C7-C8 -153° | 0.00
- 2: C1-C2-C3-C4 -89°; C3-C4-N5-H17 -16°; C2-C3-C7-C8 -144° | 0.54
- 3: C1-C2-C3-C4 95°; C3-C4-N5-H17 -163°; C2-C3-C7-C8 149° | 1.11
- 4: C1-C2-C3-C4 92°; C3-C4-N5-H17 -164°; C2-C3-C7-C8 -47° | 10.00

**CC/C(=C/C(C)(C)[C@H]1C[C@](CCO)(C(C)C)CO1)c1ccccc1**

- 1: C1-C2-C3-C4 -123°; C3-C4-C5-C6 12°; C4-C5-C8-C9 -57°; C9-C10-C11-C12 53°; C10-C11-C12-O13 64°; hydrogen bond O13-H···O18 1.89 Å | 0.00
- 2: C1-C2-C3-C4 -3°; C3-C4-C5-C6 -133°; C4-C5-C8-C9 -64°; C9-C10-C11-C12 51°; C10-C11-C12-O13 64°; hydrogen bond O13-H···O18 1.93 Å | 3.50
- 3: C1-C2-C3-C4 118°; C3-C4-C5-C6 -3°; C4-C5-C8-C9 -65°; C9-C10-C11-C12 64°; C10-C11-C12-O13 -173° | 10.41
- 4: C1-C2-C3-C4 4°; C3-C4-C5-C6 18°; C4-C5-C8-C9 -58°; C9-C10-C11-C12 76°; C10-C11-C12-O13 -61°; hydrogen bond O13-H···O18 2.22 Å | 12.39
- 5: C1-C2-C3-C4 -114°; C3-C4-C5-C6 -94°; C4-C5-C8-C9 -61°; C9-C10-C11-C12 -68°; C10-C11-C12-O13 170° | 17.32